Electron affinities of radicals (calculated, gas phase, 298.15 K, ±0.03 eV):

radical: anion, electron affinity (eV)
C[Si](C)(C)C1(S(=O)(=O)[N]C=O)CC(NO)CCS1: C[Si](C)(C)C1(S(=O)(=O)[N-]C=O)CC(NO)CCS1, 4.330
C[Si](C)(C)C1(S(=O)(=O)NC=O)CC([N]O)CCS1: C[Si](C)(C)C1(S(=O)(=O)NC=O)CC([N-]O)CCS1, 1.081
C[Si](C)(C)C1(S(=O)(=O)NC=O)CC(N[O])CCS1: C[Si](C)(C)C1(S(=O)(=O)NC=O)CC(N[O-])CCS1, 1.105